A relaxed molecule, calculated positions (pm). Atoms in the order of the SMILES, hydrogens last

CSCNC(=O)C[S@](C)=O:

atom,x (pm),y (pm),z (pm)
C1,-199.7,66.4,170.9
S2,-218.7,-78.8,65.7
C3,-187.9,-0.4,-94.6
N4,-52.3,44.5,-113.5
C5,43.0,-43.6,-153.8
O6,19.6,-155.2,-196.5
C7,184.6,8.4,-140.2
S8,227.8,51.3,31.0
C9,175.3,-102.2,107.5
O10,130.9,156.4,74.0
H11,-272.9,142.5,144.5
H12,-218.2,33.9,273.1
H13,-98.8,106.8,164.4
H14,-210.5,-75.3,-170.0
H15,-255.4,84.2,-105.9
H16,-19.0,121.0,-55.8
H17,254.4,-67.4,-174.9
H18,199.4,101.1,-195.7
H19,68.3,-116.6,92.3
H20,232.2,-184.3,64.1
H21,197.7,-92.8,213.4